**Computed bond strengths (gas phase, 298.15 K, some bonds left out, ±0.5 kcal/mol)**

CC(=O)Nc1cnno1

bond: radicals formed | bond dissociation enthalpy (kcal/mol)
C-C: [CH3] + O=[C]Nc1cnno1 | 91.0
C-N: C[C]=O + [NH]c1cnno1 | 81.1
C-H: [CH2]C(=O)Nc1cnno1 + [H] | 97.9
N-H: CC(=O)[N]c1cnno1 + [H] | 97.9
C-H: CC(=O)Nc1[c]nno1 + [H] | 123.4

CN(C)c1ccccc1C=O

C-N: [CH3] + C[N]c1ccccc1C=O | 68.8
C-N: C[N]C + O=Cc1[c]cccc1 | 93.1
C-C: CN(C)c1[c]cccc1 + [CH]=O | 95.7
C-H: [CH2]N(C)c1ccccc1C=O + [H] | 91.8
C-H: CN(C)c1[c]cccc1C=O + [H] | 112.2
C-H: CN(C)c1c[c]ccc1C=O + [H] | 112.1
C-H: CN(C)c1cc[c]cc1C=O + [H] | 113.4
C-H: CN(C)c1ccc[c]c1C=O + [H] | 113.6
C-H: CN(C)c1ccccc1[C]=O + [H] | 90.3

c1c[nH]c(-c2cccs2)c1

C-C: [c]1ccc[nH]1 + [c]1cccs1 | 131.0
C-H: [c]1c[nH]c(-c2cccs2)c1 + [H] | 119.6
C-H: [c]1ccc(-c2cccs2)[nH]1 + [H] | 119.8
N-H: C1=C[N]C(c2cccs2)=C1 + [H] | 85.5
C-H: [c]1ccsc1-c1ccc[nH]1 + [H] | 114.7
C-H: [c]1csc(-c2ccc[nH]2)c1 + [H] | 115.4
C-H: [c]1ccc(-c2ccc[nH]2)s1 + [H] | 117.9
C-H: [c]1cc[nH]c1-c1cccs1 + [H] | 119.5

C=CC=Nc1ccc(C)cc1

C-C: [CH]=C + [CH]=Nc1ccc(C)cc1 | 104.9
C-N: C=CC=[N] + Cc1cc[c]cc1 | 92.7
C-C: C=CC=Nc1cc[c]cc1 + [CH3] | 103.6
C-H: [CH]=CC=Nc1ccc(C)cc1 + [H] | 112.5
C-H: C=[C]C=Nc1ccc(C)cc1 + [H] | 104.1
C-H: C=C[C]=Nc1ccc(C)cc1 + [H] | 97.3
C-H: C=CC=Nc1[c]cc(C)cc1 + [H] | 112.5
C-H: C=CC=Nc1c[c]c(C)cc1 + [H] | 112.2
C-H: [CH2]c1ccc(N=CC=C)cc1 + [H] | 88.3

c1cc2c(c(NC3CCCCO3)c1)CCC2

C-N: [c]1cccc2c1CCC2 + [NH]C1CCCCO1 | 101.6
C-N: [NH]c1cccc2c1CCC2 + [CH]1CCCCO1 | 75.0
C-H: [c]1cc2c(c(NC3CCCCO3)c1)CCC2 + [H] | 112.2
C-H: [c]1ccc(NC2CCCCO2)c2c1CCC2 + [H] | 113.4
N-H: c1cc2c(c([N]C3CCCCO3)c1)CCC2 + [H] | 90.6
C-H: c1cc2c(c(N[C]3CCCCO3)c1)CCC2 + [H] | 93.6
C-H: [CH]1CCCOC1Nc1cccc2c1CCC2 + [H] | 100.8
C-H: [CH]1CCOC(Nc2cccc3c2CCC3)C1 + [H] | 98.8
C-H: [CH]1CCC(Nc2cccc3c2CCC3)OC1 + [H] | 100.4
C-H: [CH]1CCCC(Nc2cccc3c2CCC3)O1 + [H] | 96.1
C-H: [c]1ccc2c(c1NC1CCCCO1)CCC2 + [H] | 112.5
C-H: [CH]1CCc2cccc(NC3CCCCO3)c21 + [H] | 86.6
C-H: [CH]1Cc2cccc(NC3CCCCO3)c2C1 + [H] | 96.9
C-H: [CH]1CCc2c1cccc2NC1CCCCO1 + [H] | 89.7

COCCC(C)CO

C-O: [CH3] + CC(CO)CC[O] | 84.8
C-O: C[O] + [CH2]CC(C)CO | 88.2
C-C: [CH2]OC + [CH2]C(C)CO | 88.3
C-C: [CH2]COC + C[CH]CO | 90.8
C-C: COCC[CH]CO + [CH3] | 88.1
C-C: C[CH]CCOC + [CH2]O | 87.2
C-O: [CH2]C(C)CCOC + [OH] | 96.4
C-H: [CH2]OCCC(C)CO + [H] | 97.9
C-H: CO[CH]CC(C)CO + [H] | 95.4
C-H: COC[CH]C(C)CO + [H] | 99.8
C-H: COCC[C](C)CO + [H] | 96.0
C-H: [CH2]C(CO)CCOC + [H] | 101.4
C-H: COCCC(C)[CH]O + [H] | 94.2
O-H: COCCC(C)C[O] + [H] | 107.0